## Calculated effects of one substituent (gas phase, 298.15 K, machine-learned potential, ±2 kJ/mol)

### Bond dissociation enthalpy

substituent: molecule; product; bond dissociation enthalpy (kJ/mol)
chloro: CC(=O)NC(C)(C)CCl; C[C](CCl)NC(C)=O + [CH3]; 347.8
benzyl: CC(=O)NC(C)(C)CCc1ccccc1; C[C](CCc1ccccc1)NC(C)=O + [CH3]; 350.1
fluoro: CC(=O)NC(C)(C)CF; C[C](CF)NC(C)=O + [CH3]; 355.7
vinyl: C=CCC(C)(C)NC(C)=O; C=CC[C](C)NC(C)=O + [CH3]; 351.9
phenyl: CC(=O)NC(C)(C)Cc1ccccc1; C[C](Cc1ccccc1)NC(C)=O + [CH3]; 355.8

2-oxopropyl: CC(=O)CCSSCOC(F)(F)F; CC(=O)CC[S] + FC(F)(F)OC[S]; 280.5
H: CSSCOC(F)(F)F; C[S] + FC(F)(F)OC[S]; 272.8
4-pyridyl: FC(F)(F)OCSSCc1ccncc1; FC(F)(F)OC[S] + [S]Cc1ccncc1; 283.5
vinyl: C=CCSSCOC(F)(F)F; C=CC[S] + FC(F)(F)OC[S]; 281.6
propargyl: C#CCCSSCOC(F)(F)F; C#CCC[S] + FC(F)(F)OC[S]; 278.0

### Deprotonation enthalpy

substituent: molecule; product; deprotonation enthalpy (kJ/mol)
methylthio: CSc1cccc2cc(N(C)C)[nH]c12; CSc1cccc2cc(N(C)C)[n-]c12; 1435.7
formyl: CN(C)c1cc2cccc(C=O)c2[nH]1; CN(C)c1cc2cccc(C=O)c2[n-]1; 1432.7
isopropyl: CC(C)c1cccc2cc(N(C)C)[nH]c12; CC(C)c1cccc2cc(N(C)C)[n-]c12; 1439.3
phenyl: CN(C)c1cc2cccc(-c3ccccc3)c2[nH]1; CN(C)c1cc2cccc(-c3ccccc3)c2[n-]1; 1434.9
carbamoyl: CN(C)c1cc2cccc(C(N)=O)c2[nH]1; CN(C)c1cc2cccc(C(N)=O)c2[n-]1; 1408.6